Isomers (calculated, gas phase, 298.15 K):

C9H11NO2 (±0.2 kcal/mol):

| isomer | ΔH relative to the lowest isomer listed (kcal/mol) |
| --- | --- |
| C=C/C=C(\C(N)=O)C(=O)C(=C)C | 0.0 |
| C=C/C=C(/C(N)=O)C(=O)C(=C)C | 0.2 |

C6H12NO3PS (±0.5 kcal/mol):

| isomer | ΔH relative to the lowest isomer listed (kcal/mol) |
| --- | --- |
| CP(C)[C@@](O)(C#N)CS(C)(=O)=O | 0.0 |
| CP(C)C[C@@](O)(C#N)S(C)(=O)=O | 3.1 |

C9H16ClN3O4 (±0.3 kcal/mol):

| isomer | ΔH relative to the lowest isomer listed (kcal/mol) |
| --- | --- |
| C[C@@]1(N)[C@@H]([N+](=O)[O-])CO[C@]2(NO)CCC[C@@]21Cl | 0.0 |
| C[C@@]1(N)[C@@H]([N+](=O)[O-])CO[C@@]2(NO)CCC[C@]21Cl | 2.8 |
| C[C@@]1(N)[C@@H]([N+](=O)[O-])CO[C@]2(NO)CCC[C@]21Cl | 9.0 |
| C[C@@]1(N)[C@@H]([N+](=O)[O-])CO[C@@]2(NO)CCC[C@@]21Cl | 11.1 |

C11H9NO2 (±0.2 kcal/mol):

| isomer | ΔH relative to the lowest isomer listed (kcal/mol) |
| --- | --- |
| C#CCC(=O)/C=C(\O)c1ccncc1 | 0.0 |
| C#CCC(=O)/C=C(/O)c1ccncc1 | 13.6 |

C16H16S (±0.3 kcal/mol):

| isomer | ΔH relative to the lowest isomer listed (kcal/mol) |
| --- | --- |
| CSC/C=C/c1cccc(-c2ccccc2)c1 | 0.0 |
| CSC/C=C\c1cccc(-c2ccccc2)c1 | 1.9 |

C2H3NS (±0.2 kcal/mol):

| isomer | ΔH relative to the lowest isomer listed (kcal/mol) |
| --- | --- |
| CN=C=S | 0.0 |
| [C-]#[N+]CS | 23.4 |

C9H15N7O2S2 (±0.9 kcal/mol):

| isomer | ΔH relative to the lowest isomer listed (kcal/mol) |
| --- | --- |
| Cn1nnc(N(C#N)S(=O)(=O)[C@@H]2CSC[C@H](CN)C2)n1 | 0.0 |
| N#C[C@@H]1C[C@H]1S(=O)(=O)N[C@@H](CN)N(CN)c1csnn1 | 3.7 |

C9H14O3 (±0.2 kcal/mol):

| isomer | ΔH relative to the lowest isomer listed (kcal/mol) |
| --- | --- |
| CCC(=O)/C=C/[C@@H](O)CC(C)=O | 0.0 |
| CCC(=O)/C=C\[C@@H](O)CC(C)=O | 0.7 |